**Conformers, computed (gas phase, atoms numbered as in the SMILES, hydrogens last, ±0.1 kcal/mol)**

CN[C@@H](N[C@@H]1CCCC[C@@H]1NC)[C@@H]1CC[C@@H]2CCC[C@H](Cl)C[C@H]21:

conformer,shape,energy above the lowest (kcal/mol)
1,C1-N2-C3-N4 -52°; N2-C3-N4-C5 -53°; C3-N4-C5-C6 -69°; C9-C10-N11-C12 153°; N2-C3-C13-C14 169°; N4 on C5 axial; N11 on C10 equatorial,0.00
2,C1-N2-C3-N4 73°; N2-C3-N4-C5 -118°; C3-N4-C5-C6 -76°; C9-C10-N11-C12 63°; N2-C3-C13-C14 59°; N4 on C5 axial; N11 on C10 equatorial,2.40
3,C1-N2-C3-N4 135°; N2-C3-N4-C5 -61°; C3-N4-C5-C6 -88°; C9-C10-N11-C12 70°; N2-C3-C13-C14 175°; N4 on C5 axial; N11 on C10 equatorial; hydrogen bond N4-H···N11 2.26 Å,2.96
4,C1-N2-C3-N4 68°; N2-C3-N4-C5 -177°; C3-N4-C5-C6 -166°; C9-C10-N11-C12 79°; N2-C3-C13-C14 59°,3.61

CN[C@@H](N[C@@H]1CCCC[C@@H]1NC)[C@@H]1CC[C@H]2CCC[C@@H](Cl)C[C@@H]21:

conformer,shape,energy above the lowest (kcal/mol)
1,C1-N2-C3-N4 -72°; N2-C3-N4-C5 -89°; C3-N4-C5-C6 -164°; C9-C10-N11-C12 81°; N2-C3-C13-C14 -77°; N4 on C5 equatorial; N11 on C10 axial; hydrogen bond N11-H···N4 2.29 Å,0.00
2,C1-N2-C3-N4 160°; N2-C3-N4-C5 -44°; C3-N4-C5-C6 -63°; C9-C10-N11-C12 -177°; N2-C3-C13-C14 -61°; N4 on C5 axial; N11 on C10 equatorial,2.42
3,C1-N2-C3-N4 -77°; N2-C3-N4-C5 -75°; C3-N4-C5-C6 -138°; C9-C10-N11-C12 154°; N2-C3-C13-C14 -78°; N4 on C5 axial; N11 on C10 equatorial; hydrogen bond N11-H···N2 2.09 Å,3.20
4,C1-N2-C3-N4 86°; N2-C3-N4-C5 -57°; C3-N4-C5-C6 -61°; C9-C10-N11-C12 -19°; N2-C3-C13-C14 -175°; N4 on C5 axial; N11 on C10 equatorial,3.59
5,C1-N2-C3-N4 102°; N2-C3-N4-C5 -69°; C3-N4-C5-C6 -153°; C9-C10-N11-C12 56°; N2-C3-C13-C14 -172°; hydrogen bond N11-H···N2 2.23 Å,5.84